# Calculated geometry (gas phase, Å, at the energy minimum)

30
C14H15N
H 1.67 -0.53 0.71
H -2.13 0.59 0.43
H 0.16 2.89 -1.36
C 1.96 3.20 -0.25
H 3.56 0.81 1.55
H -0.37 -1.10 -2.57
C -0.38 0.27 -0.88
C 1.75 0.51 0.44
N 4.91 4.01 1.46
C -1.89 -1.52 -0.15
H 0.02 -2.47 0.11
C 2.92 2.61 0.57
H -0.85 -3.08 -1.30
H -0.78 -0.25 1.19
H -0.93 0.87 -1.60
H -1.86 -2.45 1.84
C 0.02 -1.07 -1.56
H -2.62 -1.39 -0.95
C 2.81 1.26 0.92
H -4.43 -2.56 0.17
C -3.76 -2.72 1.00
C 0.78 1.09 -0.39
H -4.15 -3.26 1.85
C -0.63 -2.18 -0.72
C -1.34 -0.14 0.26
H 1.10 -1.18 -1.62
C -2.51 -2.27 0.98
C 0.90 2.43 -0.72
H 2.05 4.24 -0.51
C 4.02 3.39 1.06
SMILES: C=C[C@@H]1CC[C@H](c2ccc(C#N)cc2)C1

17
C5H7NO3S
H 0.74 -0.43 2.07
H 1.24 0.94 1.08
C -1.88 1.38 1.73
S 1.15 -0.06 -1.39
C -0.83 0.85 1.51
H -2.81 1.84 1.94
H -0.15 -3.54 -0.74
C -0.00 1.28 -1.69
N 0.41 -0.64 0.04
H -1.00 0.87 -1.85
C 0.46 0.20 1.23
H 0.36 1.79 -2.58
O -0.25 -2.45 1.25
H 0.01 1.96 -0.84
C 0.06 -1.96 0.20
O 0.09 -2.63 -0.97
O 2.40 0.60 -0.99
SMILES: C#CCN(C(=O)O)[S@@](C)=O

26
C8H16NP
H 2.99 -2.27 3.77
H -1.44 3.64 -1.63
H -4.14 1.07 -3.18
H -1.34 0.41 0.98
C 2.39 -1.41 3.44
H -0.41 0.45 -1.93
H 3.68 -2.58 1.55
P -2.61 1.53 -1.34
C -1.06 0.65 -1.08
C -1.98 2.97 -2.30
H 3.01 -0.51 3.51
H 1.21 -0.70 -0.39
H 1.55 -1.31 4.11
H -2.52 0.43 -3.54
N 1.92 -1.64 2.09
H -2.83 3.53 -2.71
C -0.68 0.22 0.14
H -1.33 2.67 -3.11
H -3.59 -0.42 -2.41
H 3.46 -0.98 0.80
C 0.84 -0.89 1.69
H 2.52 -2.37 0.24
H 0.15 -0.64 2.49
C 0.54 -0.49 0.43
C 2.95 -1.90 1.12
C -3.27 0.56 -2.76
SMILES: CN(C)/C=C/C=C/P(C)C